Relaxed molecules, calculated positions (Å). Atoms in the order of the SMILES, hydrogens last

# CC[C@H](C=O)/C=C/c1ccc(N)cc1

{"atoms": ["C", "C", "C", "C", "O", "C", "C", "C", "C", "C", "C", "N", "C", "C", "H", "H", "H", "H", "H", "H", "H", "H", "H", "H", "H", "H", "H", "H", "H"],
 "positions": [[3.757, 0.115, -0.059], [3.282, 1.224, -0.986], [1.989, 0.86, -1.707], [1.594, 1.908, -2.728], [2.132, 2.981, -2.855], [0.827, 0.692, -0.769], [0.028, -0.381, -0.74], [-1.132, -0.582, 0.132], [-1.686, -1.858, 0.256], [-2.771, -2.103, 1.084], [-3.345, -1.065, 1.818], [-4.475, -1.285, 2.605], [-2.81, 0.22, 1.69], [-1.726, 0.454, 0.862], [4.69, 0.39, 0.43], [3.929, -0.809, -0.613], [3.019, -0.097, 0.714], [3.124, 2.146, -0.427], [4.046, 1.45, -1.731], [2.113, -0.077, -2.263], [0.728, 1.632, -3.358], [0.651, 1.523, -0.094], [0.257, -1.208, -1.406], [-1.253, -2.677, -0.303], [-3.181, -3.102, 1.159], [-4.6, -0.622, 3.351], [-4.582, -2.232, 2.929], [-3.259, 1.041, 2.234], [-1.346, 1.462, 0.773]]}

Double bonds: C4=O5, C6=C7
Aromatic bonds: C8:C9, C8:C14, C9:C10, C10:C11, C11:C13, C13:C14

C3 [C@H]: H20, C4, C6 anticlockwise seen from C2
C6=C7 E: C3 and C8 on opposite sides

# C/N=C(/CC(N)=O)S(C)(=O)=O

{"atoms": ["C", "N", "C", "C", "C", "N", "O", "S", "C", "O", "O", "H", "H", "H", "H", "H", "H", "H", "H", "H", "H"],
 "positions": [[2.749, 0.44, 0.477], [1.588, -0.231, 1.031], [0.555, -0.513, 0.367], [-0.62, -1.195, 1.01], [-1.839, -0.289, 0.999], [-3.034, -0.925, 1.057], [-1.735, 0.924, 1.007], [0.295, -0.184, -1.413], [0.151, 1.571, -1.5], [-0.984, -0.756, -1.734], [1.46, -0.595, -2.142], [2.77, 1.447, 0.894], [3.633, -0.076, 0.845], [2.787, 0.48, -0.609], [-0.35, -1.4, 2.045], [-0.837, -2.134, 0.503], [-3.856, -0.357, 0.956], [-3.099, -1.893, 0.804], [-0.649, 1.876, -0.829], [-0.091, 1.791, -2.539], [1.101, 2.021, -1.225]]}

Double bonds: N2=C3, C5=O7, S8=O10, S8=O11

N2=C3 Z: C1 and S8 on the same side

# CC#CCC(=S)OCCOC

{"atoms": ["C", "C", "C", "C", "C", "S", "O", "C", "C", "O", "C", "H", "H", "H", "H", "H", "H", "H", "H", "H", "H", "H", "H"],
 "positions": [[-3.823, 1.217, -1.569], [-3.063, 0.957, -0.349], [-2.438, 0.741, 0.659], [-1.686, 0.446, 1.877], [-0.779, -0.75, 1.693], [-0.952, -2.162, 2.486], [0.161, -0.465, 0.803], [1.112, -1.483, 0.474], [2.056, -0.901, -0.538], [2.892, 0.027, 0.105], [3.742, 0.679, -0.811], [-3.554, 0.503, -2.345], [-3.624, 2.218, -1.944], [-4.892, 1.128, -1.383], [-1.061, 1.303, 2.142], [-2.362, 0.242, 2.703], [1.64, -1.787, 1.376], [0.581, -2.347, 0.072], [2.648, -1.713, -0.978], [1.487, -0.418, -1.342], [4.375, -0.04, -1.342], [4.37, 1.359, -0.244], [3.165, 1.248, -1.546]]}

Double bond: C5=S6
Triple bond: C2#C3